Calculated positions (Å), relaxed molecules. Atoms in the order of the SMILES, hydrogens last

## C=CC[C@@H](NSC)C(=O)O

atom x y z
C1 2.020 2.767 1.036
C2 1.000 2.250 0.353
C3 1.100 1.014 -0.481
C4 0.090 -0.057 -0.034
N5 -1.264 0.404 -0.272
S6 -2.489 -0.198 0.723
C7 -2.539 -1.974 0.401
C8 0.394 -1.329 -0.799
O9 -0.138 -1.650 -1.830
O10 1.373 -2.050 -0.222
H11 1.903 3.661 1.630
H12 3.002 2.309 1.014
H13 0.026 2.721 0.395
H14 2.111 0.606 -0.428
H15 0.891 1.244 -1.530
H16 0.209 -0.243 1.033
H17 -1.504 0.326 -1.253
H18 -3.390 -2.347 0.969
H19 -2.694 -2.176 -0.656
H20 -1.640 -2.476 0.752
H21 1.540 -2.804 -0.803

Double bonds: C1=C2, C8=O9

Angles: C1–C2–C3 124°, C2–C3–C4 112°, C3–C4–N5 110°, C3–C4–C8 108°, N5–C4–C8 112°, C4–N5–S6 118°, N5–S6–C7 105°, C4–C8–O9 125°, C4–C8–O10 112°, O9–C8–O10 123°

## CN(CC=O)C(=O)CCCl

atom x y z
C1 -1.202 1.270 -0.603
N2 -0.526 0.587 0.486
C3 -1.324 0.234 1.631
C4 -2.211 -0.966 1.383
O5 -2.260 -1.554 0.334
C6 0.620 -0.136 0.306
O7 1.045 -0.889 1.169
C8 1.357 0.057 -1.002
C9 2.614 -0.784 -1.019
Cl10 3.488 -0.530 -2.558
H11 -0.484 1.776 -1.239
H12 -1.861 2.025 -0.180
H13 -1.797 0.580 -1.205
H14 -0.671 -0.002 2.471
H15 -1.953 1.079 1.921
H16 -2.831 -1.275 2.243
H17 0.709 -0.224 -1.834
H18 1.612 1.108 -1.140
H19 2.388 -1.842 -0.947
H20 3.288 -0.513 -0.217

Double bonds: C4=O5, C6=O7

Angles: C1–N2–C3 117°, C1–N2–C6 123°, C3–N2–C6 116°, N2–C3–C4 113°, C3–C4–O5 124°, N2–C6–O7 122°, N2–C6–C8 117°, O7–C6–C8 121°, C6–C8–C9 110°, C8–C9–Cl10 110°

## C#CCC(CC(C)=O)(OC)OC

atom x y z
C1 0.277 0.285 -3.564
C2 0.665 0.530 -2.448
C3 1.121 0.815 -1.093
C4 0.520 -0.134 -0.051
C5 -0.999 -0.036 0.032
C6 -1.578 1.266 0.541
C7 -3.006 1.182 1.021
O8 -0.965 2.310 0.553
O9 1.177 0.225 1.138
C10 0.715 -0.432 2.303
O11 0.733 -1.493 -0.357
C12 2.081 -1.853 -0.611
H13 -0.058 0.076 -4.549
H14 2.206 0.742 -1.036
H15 0.845 1.826 -0.802
H16 -1.374 -0.863 0.637
H17 -1.396 -0.203 -0.973
H18 -3.623 0.654 0.294
H19 -3.040 0.609 1.948
H20 -3.397 2.179 1.195
H21 0.635 -1.509 2.148
H22 -0.250 -0.038 2.627
H23 1.449 -0.232 3.078
H24 2.747 -1.465 0.160
H25 2.111 -2.939 -0.601
H26 2.406 -1.499 -1.591

Double bond: C6=O8
Triple bond: C1#C2

Angles: C1–C2–C3 179°, C2–C3–C4 113°, C3–C4–C5 113°, C3–C4–O9 104°, C3–C4–O11 113°, C5–C4–O9 114°, C5–C4–O11 103°, O9–C4–O11 111°, C4–C5–C6 117°, C5–C6–C7 115°, C5–C6–O8 123°, C7–C6–O8 122°, C4–O9–C10 115°, C4–O11–C12 115°

## CC(=O)NCOCOCF

atom x y z
C1 -2.073 -2.029 0.753
C2 -0.783 -1.374 0.334
O3 -0.462 -1.268 -0.837
N4 -0.006 -0.900 1.350
C5 1.253 -0.242 1.129
O6 1.165 1.165 1.205
C7 0.595 1.750 0.078
O8 1.469 1.593 -1.021
C9 0.834 1.413 -2.226
F10 0.263 2.603 -2.652
H11 -2.156 -2.984 0.240
H12 -2.143 -2.186 1.827
H13 -2.901 -1.404 0.428
H14 -0.355 -0.964 2.289
H15 1.949 -0.529 1.911
H16 1.624 -0.556 0.156
H17 0.476 2.803 0.314
H18 -0.373 1.299 -0.168
H19 0.032 0.679 -2.156
H20 1.591 1.133 -2.952

Double bond: C2=O3

Angles: C1–C2–O3 122°, C1–C2–N4 116°, O3–C2–N4 122°, C2–N4–C5 123°, N4–C5–O6 113°, C5–O6–C7 114°, O6–C7–O8 109°, C7–O8–C9 114°, O8–C9–F10 110°